**Bonds broken and formed, computed (isolated molecules, 298.15 K, bond dissociation enthalpies in kcal/mol, ±0.6 kcal/mol)**

O=[N+]([O-])c1cc([N+](=O)[O-])on1 + CCl → C[N+](=O)[O-] + O=[N+]([O-])c1cc(Cl)on1; broken N-C in O=[N+]([O-])c1cc([N+](=O)[O-])on1 67.7, C-Cl in CCl 83.6; formed N-C in C[N+](=O)[O-] 60.5, C-Cl in O=[N+]([O-])c1cc(Cl)on1 99.7; ΔH 151.3 - 160.2 = -8.9 kcal/mol

OCc1cc(C(F)(F)F)on1 + CCl → COCc1cc(C(F)(F)F)on1 + Cl; broken O-H in OCc1cc(C(F)(F)F)on1 106.5, C-Cl in CCl 83.6; formed O-C in COCc1cc(C(F)(F)F)on1 85.2, H-Cl in Cl 103.0; ΔH 190.1 - 188.2 = 1.9 kcal/mol

OCc1cc(Cl)no1 + C → CCl + OCc1ccno1; broken Cl-C in OCc1cc(Cl)no1 97.5, C-H in C 104.7; formed Cl-C in CCl 83.6, C-H in OCc1ccno1 117.0; ΔH 202.2 - 200.6 = 1.6 kcal/mol